Reaction energies (computed, isolated molecules, 298.15 K, ±3 kJ/mol):

reaction: type; reaction enthalpy (kJ/mol); ΔG (kJ/mol)
- CCC(N)CF + ClCl (chlorine) → CC(Cl)C(N)CF + Cl (hydrogen chloride): chlorination of a saturated carbon; -131.4; -128.4
- CCC(N)CF + C (methane) → CCC (propane) + NCCF: exchange of groups with methane; 23.9; 16.5
- CCC(N)CF + C (methane) → CCC(C)N + CF (fluoromethane): exchange of groups with methane; 26.7; 21.5
- CCC(N)CF + ClCl (chlorine) → NC(CF)CCCl + Cl (hydrogen chloride): chlorination of a saturated carbon; -120.9; -118.7
- CCC(N)CNC(C)=O + ClCl (chlorine) → CC(=O)NCC(N)C(C)Cl + Cl (hydrogen chloride): chlorination of a saturated carbon; -132.2; -130.3
- CCC(N)CNC(C)=O + ClCl (chlorine) → CCC(N)CNC(=O)CCl + Cl (hydrogen chloride): chlorination of a saturated carbon; -109.1; -104.5
- CCC(N)CNC(C)=O + O (water) → CC(=O)O (acetic acid) + CCC(N)CN: hydrolysis of the C(=O)-N bond; 30.8; 24.3
- CCC(N)CNC(C)=O + C (methane) → CC(=O)NCCN + CCC (propane): exchange of groups with methane; 25.9; 16.3
- CCC(N)CNC(C)=O + C (methane) → CCC(C)N + CNC(C)=O (N-methylacetamide): exchange of groups with methane; 27.9; 13.8